**Computed isomers of C11H20N6O2Si (gas phase, 298.15 K, ±1.3 kJ/mol)**

isomer: enthalpy above the lowest of these (kJ/mol)
- C#C[C@H](C(C)(C)/C(=N/O)Oc1nnn[nH]1)[Si](C)(C)CN: 0
- C#C[C@H](C(C)(C)/C(=N\O)Oc1nnn[nH]1)[Si](C)(C)CN: 7